Electron affinities of radicals, calculated (gas phase, 298.15 K, ±0.4 kcal/mol)

radical: anion, electron affinity (kcal/mol)
[C]#CCPCSC: [C-]#CCPCSC, 74.2
[C]#CPCC1CC1: [C-]#CPCC1CC1, 71.2
C=C(C)CP[O]: C=C(C)CP[O-], 44.1
C=C(C)CPc1ccc([NH])cc1: C=C(C)CPc1ccc([NH-])cc1, 46.5